Distorted molecules, calculated forces (kcal/mol/Å, ±0.2) and positions (Å). Atoms in the order of the SMILES, hydrogens last

CC(=O)O[C@@H]1N[C@H]1F:

Energy above the relaxed shape: 187.6 kcal/mol

| atom | Fx (kcal/mol/Å) | Fy (kcal/mol/Å) | Fz (kcal/mol/Å) | x (Å) | y (Å) | z (Å) |
| --- | --- | --- | --- | --- | --- | --- |
| C1 | 10.5 | 30.8 | -14.6 | 1.783 | 1.891 | -0.358 |
| C2 | -214.1 | -51.9 | -157.7 | 0.693 | 0.976 | -0.623 |
| O3 | 134.3 | 26.6 | 96.5 | -0.291 | 1.051 | -1.666 |
| O4 | 83.4 | -3.7 | 51.9 | 0.360 | -0.055 | 0.103 |
| C5 | 28.3 | 219.5 | 360.5 | -0.668 | -1.009 | -0.154 |
| N6 | -140.2 | 1.5 | -56.0 | -1.766 | -0.583 | 0.603 |
| C7 | 279.2 | 647.7 | 161.3 | -1.187 | -1.741 | 1.139 |
| F8 | -233.9 | -699.0 | -156.7 | -1.464 | -2.705 | 0.838 |
| H9 | 23.0 | -12.0 | -46.9 | 1.594 | 2.300 | 0.718 |
| H10 | -22.6 | 15.2 | 23.0 | 2.759 | 1.359 | -0.583 |
| H11 | 4.4 | -21.5 | 47.1 | 1.673 | 2.657 | -1.231 |
| H12 | 13.1 | -164.5 | -322.0 | -0.595 | -1.398 | -0.914 |
| H13 | 46.4 | 25.4 | 30.6 | -2.702 | -0.855 | 0.087 |
| H14 | -11.8 | -14.2 | -17.2 | -0.667 | -1.509 | 2.112 |

Bond to hydrogen, length, relaxed length, force on H away from its neighbour:
C1–H9 1.167 1.088 -51.2
C1–H10 1.134 1.088 -31.1
C1–H11 1.167 1.083 -49.8
C5–H12 0.857 1.080 361.4
N6–H13 1.103 1.013 -60.0
C7–H14 1.127 1.078 -23.2

O=C(Cc1ccccc1)C(=O)CC(F)F:

Energy above the relaxed shape: 28.1 kcal/mol

| atom | Fx (kcal/mol/Å) | Fy (kcal/mol/Å) | Fz (kcal/mol/Å) | x (Å) | y (Å) | z (Å) |
| --- | --- | --- | --- | --- | --- | --- |
| O1 | 1.6 | 104.7 | 379.3 | -1.276 | 0.296 | 2.239 |
| C2 | -2.3 | -129.0 | -429.6 | -1.279 | 0.012 | 1.213 |
| C3 | 3.9 | 10.0 | 23.4 | -1.110 | -1.440 | 0.581 |
| C4 | -6.4 | 2.9 | 3.8 | 0.326 | -1.622 | 0.140 |
| C5 | 0.5 | -0.1 | -0.5 | 0.669 | -1.615 | -1.210 |
| C6 | -0.2 | 0.1 | 0.4 | 1.997 | -1.760 | -1.598 |
| C7 | 0.2 | -0.3 | -0.5 | 2.993 | -1.905 | -0.639 |
| C8 | -0.1 | 0.3 | 0.8 | 2.657 | -1.905 | 0.711 |
| C9 | 1.7 | 0.0 | -1.3 | 1.330 | -1.761 | 1.099 |
| C10 | -1.5 | 9.6 | 14.3 | -1.419 | 1.062 | -0.004 |
| O11 | 2.8 | -5.8 | 12.9 | -1.620 | 0.753 | -1.156 |
| C12 | 0.1 | 4.2 | -6.6 | -1.284 | 2.484 | 0.471 |
| C13 | 0.8 | 0.7 | 1.2 | -1.710 | 3.470 | -0.581 |
| F14 | -0.1 | 1.6 | -0.3 | -1.380 | 4.726 | -0.182 |
| F15 | 0.1 | -0.1 | 0.1 | -3.061 | 3.436 | -0.717 |
| H16 | 0.7 | -5.7 | -1.7 | -1.351 | -2.108 | 1.406 |
| H17 | -1.7 | 6.6 | 2.7 | -1.782 | -1.620 | -0.255 |
| H18 | 0.0 | 0.2 | 0.2 | -0.105 | -1.490 | -1.955 |
| H19 | 0.2 | 0.0 | -0.2 | 2.251 | -1.759 | -2.648 |
| H20 | 0.0 | 0.0 | 0.1 | 4.024 | -2.019 | -0.941 |
| H21 | 0.2 | 0.0 | -0.1 | 3.426 | -2.019 | 1.462 |
| H22 | 0.1 | -0.4 | 0.2 | 1.068 | -1.759 | 2.149 |
| H23 | -0.8 | 0.4 | 0.5 | -1.861 | 2.634 | 1.381 |
| H24 | 0.5 | 0.3 | -0.1 | -0.237 | 2.655 | 0.730 |
| H25 | -0.3 | -0.1 | 0.8 | -1.269 | 3.293 | -1.560 |

Bond to hydrogen, length, relaxed length, force on H away from its neighbour:
C3–H16 1.089 1.089 2.1
C3–H17 1.088 1.088 -2.1
C5–H18 1.082 1.082 -0.1
C6–H19 1.080 1.080 0.2
C7–H20 1.080 1.080 0.0
C8–H21 1.081 1.081 0.1
C9–H22 1.082 1.082 0.2
C12–H23 1.088 1.088 0.9
C12–H24 1.092 1.092 0.5
C13–H25 1.088 1.088 -0.8

O=C(O)CC(=O)NCc1cccs1:

Energy above the relaxed shape: 50.0 kcal/mol

| atom | Fx (kcal/mol/Å) | Fy (kcal/mol/Å) | Fz (kcal/mol/Å) | x (Å) | y (Å) | z (Å) |
| --- | --- | --- | --- | --- | --- | --- |
| O1 | 124.1 | 3.3 | 51.1 | -1.677 | -2.075 | 1.523 |
| C2 | -208.1 | -18.4 | -35.3 | -0.507 | -2.112 | 2.164 |
| O3 | 130.1 | 11.2 | -11.3 | -0.581 | -2.377 | 3.448 |
| C4 | 84.6 | 36.0 | -65.9 | 0.780 | -2.059 | 1.621 |
| C5 | -15.7 | -39.0 | 86.4 | 0.994 | -1.224 | 0.231 |
| O6 | 68.4 | 20.8 | -4.0 | 2.040 | -0.755 | -0.059 |
| N7 | -106.3 | 24.0 | -86.7 | -0.052 | -1.143 | -0.495 |
| C8 | 86.5 | -74.9 | -23.5 | -0.074 | -0.302 | -1.721 |
| C9 | -27.3 | 132.1 | 40.8 | -0.141 | 1.085 | -1.546 |
| C10 | -56.4 | -52.0 | -31.5 | 0.791 | 2.063 | -1.075 |
| C11 | -60.5 | -52.3 | -26.9 | 0.223 | 3.320 | -0.887 |
| C12 | -5.3 | 30.1 | 10.3 | -1.122 | 3.402 | -1.166 |
| S13 | 46.8 | -27.1 | -2.3 | -1.811 | 1.927 | -1.621 |
| H14 | -107.8 | -6.0 | 24.1 | -1.419 | -2.440 | 3.742 |
| H15 | -7.6 | -9.1 | -1.6 | 1.526 | -1.626 | 2.302 |
| H16 | -1.1 | -4.6 | 8.8 | 1.111 | -3.049 | 1.305 |
| H17 | 16.2 | -8.4 | 25.3 | -1.000 | -1.436 | -0.278 |
| H18 | -29.0 | 7.0 | 14.7 | 0.934 | -0.525 | -2.230 |
| H19 | -20.3 | -13.0 | -1.5 | -0.783 | -0.644 | -2.438 |
| H20 | 23.5 | -7.1 | 5.4 | 1.811 | 1.834 | -0.958 |
| H21 | 51.7 | 76.8 | 27.1 | 0.728 | 4.127 | -0.621 |
| H22 | 13.4 | -29.3 | -3.5 | -1.719 | 4.349 | -1.094 |

Bond to hydrogen, length, relaxed length, force on H away from its neighbour:
O3–H14 0.890 0.967 109.8
C4–H15 1.099 1.087 -9.7
C4–H16 1.091 1.094 1.3
N7–H17 1.016 1.008 -7.3
C8–H18 1.151 1.087 -33.3
C8–H19 1.065 1.089 18.7
C10–H20 1.052 1.079 24.9
C11–H21 0.988 1.080 96.4
C12–H22 1.122 1.076 -32.1

C[C@@H]1CCN([N+](=O)[O-])C(=O)C1:

Energy above the relaxed shape: 48.8 kcal/mol

| atom | Fx (kcal/mol/Å) | Fy (kcal/mol/Å) | Fz (kcal/mol/Å) | x (Å) | y (Å) | z (Å) |
| --- | --- | --- | --- | --- | --- | --- |
| C1 | -6.6 | -2.8 | 4.3 | 2.113 | -1.603 | -0.254 |
| C2 | 10.3 | 20.7 | -58.9 | 1.152 | -0.451 | -0.008 |
| C3 | 90.5 | -74.4 | 210.6 | -0.066 | -0.725 | 0.705 |
| C4 | -28.0 | 31.2 | -30.5 | -0.857 | 0.356 | 1.249 |
| N5 | -26.8 | 29.7 | -0.6 | -1.420 | 0.827 | -0.025 |
| N6 | 0.0 | 2.6 | -9.1 | -2.471 | 1.772 | 0.131 |
| O7 | 0.2 | -0.5 | 2.4 | -2.598 | 2.256 | 1.241 |
| O8 | -2.2 | 0.7 | 0.8 | -3.163 | 1.970 | -0.837 |
| C9 | 0.8 | 3.3 | 0.3 | -0.562 | 1.059 | -1.135 |
| O10 | -0.1 | -1.2 | 0.2 | -0.691 | 1.994 | -1.878 |
| C11 | 19.9 | 10.8 | -31.0 | 0.485 | -0.013 | -1.308 |
| H12 | 0.5 | 0.1 | 0.2 | 1.575 | -2.471 | -0.640 |
| H13 | -1.5 | 1.7 | 0.3 | 2.877 | -1.330 | -0.981 |
| H14 | -0.8 | -0.1 | 1.1 | 2.613 | -1.897 | 0.668 |
| H15 | -6.2 | -1.8 | 4.5 | 1.715 | 0.399 | 0.393 |
| H16 | -26.8 | -25.7 | -27.2 | -0.509 | -1.664 | 0.610 |
| H17 | -31.4 | 16.0 | -60.7 | 0.505 | -1.120 | 1.943 |
| H18 | 3.3 | -6.5 | -1.4 | -1.689 | 0.069 | 1.884 |
| H19 | 5.6 | -5.9 | -1.3 | -0.324 | 1.169 | 1.746 |
| H20 | 1.4 | 0.0 | 0.8 | -0.018 | -0.874 | -1.759 |
| H21 | -2.0 | 2.1 | -4.8 | 1.204 | 0.369 | -2.029 |

Bond to hydrogen, length, relaxed length, force on H away from its neighbour:
C1–H12 1.092 1.092 -0.4
C1–H13 1.089 1.089 -0.8
C1–H14 1.089 1.089 0.6
C2–H15 1.096 1.096 -2.9
C3–H16 1.043 1.094 37.0
C3–H17 1.419 1.091 -70.0
C4–H18 1.085 1.085 -1.6
C4–H19 1.092 1.092 -2.3
C11–H20 1.094 1.094 -1.0
C11–H21 1.088 1.088 2.6

CC#CCNC(=O)[C@@H](N)C(C)C:

Energy above the relaxed shape: 22.1 kcal/mol

| atom | Fx (kcal/mol/Å) | Fy (kcal/mol/Å) | Fz (kcal/mol/Å) | x (Å) | y (Å) | z (Å) |
| --- | --- | --- | --- | --- | --- | --- |
| C1 | 0.9 | -0.2 | -0.6 | -1.962 | -2.322 | 4.075 |
| C2 | -1.1 | -1.4 | 0.7 | -1.157 | -1.223 | 3.549 |
| C3 | 1.2 | 1.5 | -0.7 | -0.503 | -0.309 | 3.113 |
| C4 | -0.9 | -0.4 | 0.6 | 0.308 | 0.786 | 2.574 |
| N5 | 0.4 | -0.9 | -1.4 | 0.826 | 0.483 | 1.259 |
| C6 | 6.8 | 5.1 | -2.0 | 0.541 | 1.248 | 0.185 |
| O7 | -1.2 | -0.9 | -0.1 | -0.131 | 2.267 | 0.231 |
| C8 | 59.2 | 47.0 | -14.5 | 1.146 | 0.756 | -1.133 |
| N9 | 4.9 | 5.7 | -0.9 | 1.710 | -0.586 | -0.990 |
| C10 | 8.3 | 5.7 | -2.1 | 0.125 | 0.935 | -2.267 |
| C11 | -0.3 | -0.4 | -0.8 | 0.767 | 0.678 | -3.623 |
| C12 | -0.1 | -1.3 | 1.8 | -1.104 | 0.055 | -2.066 |
| H13 | -0.4 | 0.2 | 0.3 | -2.867 | -1.945 | 4.544 |
| H14 | 0.0 | 0.1 | 0.2 | -2.252 | -3.000 | 3.274 |
| H15 | -0.2 | 0.1 | 0.0 | -1.403 | -2.892 | 4.816 |
| H16 | 0.2 | -0.1 | 0.0 | -0.291 | 1.690 | 2.469 |
| H17 | 0.0 | 0.1 | -0.2 | 1.127 | 1.006 | 3.261 |
| H18 | 0.1 | 0.4 | 0.2 | 1.394 | -0.333 | 1.093 |
| H19 | -75.5 | -61.2 | 18.6 | 2.233 | 1.637 | -1.385 |
| H20 | -1.4 | 0.9 | -0.4 | 0.997 | -1.288 | -1.144 |
| H21 | -0.3 | 0.1 | 0.2 | 2.429 | -0.742 | -1.681 |
| H22 | -0.1 | -0.5 | 0.2 | -0.194 | 1.976 | -2.215 |
| H23 | -0.4 | 0.0 | 0.6 | 1.635 | 1.320 | -3.779 |
| H24 | -0.3 | -0.1 | 0.1 | 0.057 | 0.871 | -4.427 |
| H25 | -0.1 | 0.1 | 0.0 | 1.092 | -0.360 | -3.717 |
| H26 | -0.3 | -0.1 | 0.1 | -1.572 | 0.242 | -1.100 |
| H27 | 0.6 | 0.4 | 0.0 | -1.842 | 0.259 | -2.841 |
| H28 | -0.1 | 0.0 | -0.1 | -0.857 | -1.007 | -2.134 |

Bond to hydrogen, length, relaxed length, force on H away from its neighbour:
C1–H13 1.087 1.087 0.5
C1–H14 1.089 1.089 -0.2
C1–H15 1.089 1.089 -0.2
C4–H16 1.090 1.090 -0.2
C4–H17 1.091 1.091 -0.1
N5–H18 1.008 1.008 -0.3
C8–H19 1.422 1.094 -98.9
N9–H20 1.012 1.012 0.4
N9–H21 1.009 1.009 -0.4
C10–H22 1.090 1.090 -0.4
C11–H23 1.091 1.091 -0.4
C11–H24 1.090 1.090 0.1
C11–H25 1.092 1.092 -0.1
C12–H26 1.090 1.090 0.2
C12–H27 1.089 1.089 -0.3
C12–H28 1.092 1.092 0.0

CS(=O)(=O)[C@@H]1C(=O)NC(=O)[C@@H]1[C@@H]1CO1:

Energy above the relaxed shape: 11.0 kcal/mol

| atom | Fx (kcal/mol/Å) | Fy (kcal/mol/Å) | Fz (kcal/mol/Å) | x (Å) | y (Å) | z (Å) |
| --- | --- | --- | --- | --- | --- | --- |
| C1 | -54.4 | -12.0 | 53.3 | 2.077 | 0.722 | -1.286 |
| S2 | 17.3 | -124.6 | 19.2 | 0.538 | 0.348 | -2.067 |
| O3 | -1.6 | 71.1 | 25.7 | 0.539 | -1.108 | -2.440 |
| O4 | -13.7 | 52.9 | -50.0 | 0.291 | 1.270 | -3.073 |
| C5 | 28.1 | -32.3 | 11.1 | -0.783 | 0.549 | -0.846 |
| C6 | 28.2 | 27.2 | -6.3 | -0.690 | 1.767 | 0.005 |
| O7 | -17.6 | -16.0 | 11.2 | -0.128 | 2.809 | -0.285 |
| N8 | -2.2 | 7.1 | -2.2 | -1.300 | 1.449 | 1.188 |
| C9 | -11.6 | 4.1 | 24.1 | -1.631 | 0.117 | 1.334 |
| O10 | 4.9 | 0.1 | -10.2 | -2.230 | -0.318 | 2.292 |
| C11 | 1.1 | -15.3 | -33.5 | -1.079 | -0.621 | 0.158 |
| C12 | -34.6 | 11.3 | 10.8 | 0.122 | -1.487 | 0.544 |
| C13 | 11.7 | -14.0 | -13.8 | 0.266 | -1.946 | 1.934 |
| O14 | 23.1 | 17.8 | 8.5 | 1.009 | -0.849 | 1.414 |
| H15 | 3.0 | 7.9 | -10.5 | 2.151 | 0.078 | -0.390 |
| H16 | 6.1 | 16.5 | 3.4 | 1.997 | 1.748 | -1.006 |
| H17 | 39.8 | -9.6 | -38.8 | 2.817 | 0.518 | -1.966 |
| H18 | -26.5 | 2.2 | -16.1 | -1.582 | 0.679 | -1.525 |
| H19 | -1.6 | 4.7 | 8.6 | -1.463 | 2.132 | 1.898 |
| H20 | 3.6 | 7.0 | 6.6 | -1.831 | -1.298 | -0.281 |
| H21 | 6.4 | -6.2 | -8.8 | 0.539 | -2.050 | -0.260 |
| H22 | -1.1 | -2.8 | 3.4 | 0.874 | -2.827 | 2.071 |
| H23 | -8.5 | 3.0 | 4.4 | -0.447 | -1.714 | 2.693 |

Bond to hydrogen, length, relaxed length, force on H away from its neighbour:
C1–H15 1.106 1.086 -12.9
C1–H16 1.067 1.086 16.3
C1–H17 1.025 1.088 56.4
C5–H18 1.057 1.094 30.7
N8–H19 0.999 1.007 9.6
C11–H20 1.103 1.089 -9.4
C12–H21 1.066 1.082 12.4
C13–H22 1.079 1.081 2.1
C13–H23 1.067 1.080 9.5

O=C[C@@H](/C=C\[C@@H]1CO1)c1ccc([N+](=O)[O-])cc1:

Energy above the relaxed shape: 9.0 kcal/mol

| atom | Fx (kcal/mol/Å) | Fy (kcal/mol/Å) | Fz (kcal/mol/Å) | x (Å) | y (Å) | z (Å) |
| --- | --- | --- | --- | --- | --- | --- |
| O1 | 0.6 | 0.1 | -0.1 | 2.329 | -0.876 | -0.971 |
| C2 | -0.6 | -0.5 | -0.1 | 1.139 | -1.003 | -1.112 |
| C3 | -1.8 | -0.9 | -0.3 | 0.111 | -0.761 | -0.014 |
| C4 | -0.4 | 0.7 | -0.5 | 0.706 | -0.871 | 1.367 |
| C5 | 0.2 | -0.3 | 0.6 | 1.103 | -2.003 | 1.950 |
| C6 | 0.2 | -0.1 | -0.1 | 1.084 | -3.359 | 1.359 |
| C7 | -1.1 | -0.5 | 0.4 | 2.129 | -3.794 | 0.423 |
| O8 | 0.2 | -0.2 | -0.2 | 0.810 | -3.486 | -0.039 |
| C9 | 1.8 | -10.1 | 1.5 | -0.505 | 0.598 | -0.265 |
| C10 | 0.9 | 1.0 | 0.1 | -1.868 | 0.729 | -0.529 |
| C11 | -9.6 | -1.3 | -1.5 | -2.432 | 1.978 | -0.758 |
| C12 | -53.4 | -17.3 | -7.9 | -1.608 | 3.090 | -0.720 |
| N13 | 6.3 | 1.2 | 1.2 | -2.194 | 4.415 | -0.960 |
| O14 | 0.9 | -1.4 | 0.3 | -3.390 | 4.467 | -1.204 |
| O15 | 0.2 | -0.1 | 0.0 | -1.450 | 5.381 | -0.899 |
| C16 | 85.1 | 136.2 | 0.9 | -0.306 | 2.907 | -0.468 |
| C17 | 6.3 | -60.3 | 7.4 | 0.298 | 1.742 | -0.242 |
| H18 | 0.1 | 0.1 | 0.3 | 0.706 | -1.265 | -2.092 |
| H19 | 0.4 | -0.3 | 0.0 | -0.663 | -1.516 | -0.151 |
| H20 | 0.1 | 0.0 | 0.1 | 0.820 | 0.053 | 1.921 |
| H21 | -0.1 | 0.0 | -0.1 | 1.496 | -1.955 | 2.959 |
| H22 | 0.1 | 0.1 | 0.1 | 0.613 | -4.127 | 1.963 |
| H23 | 0.1 | 0.2 | -0.1 | 2.390 | -4.842 | 0.371 |
| H24 | 0.6 | 0.6 | -0.2 | 2.882 | -3.077 | 0.125 |
| H25 | -0.4 | -0.5 | -0.1 | -2.494 | -0.152 | -0.548 |
| H26 | -1.0 | -1.4 | -0.1 | -3.483 | 2.099 | -0.960 |
| H27 | -34.1 | -49.0 | -0.7 | 0.358 | 3.890 | -0.454 |
| H28 | -1.6 | 4.2 | -0.7 | 1.360 | 1.645 | -0.055 |

Bond to hydrogen, length, relaxed length, force on H away from its neighbour:
C2–H18 1.103 1.103 -0.3
C3–H19 1.090 1.090 -0.1
C4–H20 1.083 1.083 0.1
C5–H21 1.084 1.084 -0.1
C6–H22 1.085 1.085 -0.1
C7–H23 1.081 1.081 -0.2
C7–H24 1.082 1.082 0.9
C10–H25 1.081 1.081 0.6
C11–H26 1.077 1.077 0.8
C16–H27 1.186 1.078 -59.7
C17–H28 1.083 1.083 -2.1